Calculated conformers (isolated molecules, atoms numbered as in the SMILES, hydrogens last, from a machine-learned potential, ±0.004 eV)

**CC(C)(C)CNS(=O)(=O)CF**

{"conformer": "1", "shape": "C1-C2-C5-N6 59°; C2-C5-N6-S7 147°; C5-N6-S7-O8 -47°; N6-S7-C10-F11 55°", "energy_above_the_lowest_ev": 0.000}
{"conformer": "2", "shape": "C1-C2-C5-N6 -60°; C2-C5-N6-S7 -122°; C5-N6-S7-O8 166°; N6-S7-C10-F11 55°", "energy_above_the_lowest_ev": 0.013}
{"conformer": "3", "shape": "C1-C2-C5-N6 59°; C2-C5-N6-S7 149°; C5-N6-S7-O8 150°; N6-S7-C10-F11 60°", "energy_above_the_lowest_ev": 0.034}
{"conformer": "4", "shape": "C1-C2-C5-N6 -62°; C2-C5-N6-S7 102°; C5-N6-S7-O8 -143°; N6-S7-C10-F11 -178°", "energy_above_the_lowest_ev": 0.098}
{"conformer": "5", "shape": "C1-C2-C5-N6 -63°; C2-C5-N6-S7 141°; C5-N6-S7-O8 145°; N6-S7-C10-F11 178°", "energy_above_the_lowest_ev": 0.111}

**CC(C)(C)CNS(=O)(=O)CO**

{"conformer": "1", "shape": "C1-C2-C5-N6 62°; C2-C5-N6-S7 -144°; C5-N6-S7-O8 47°; N6-S7-C10-O11 -63°; S7-C10-O11-H26 -57°", "energy_above_the_lowest_ev": 0.000}
{"conformer": "2", "shape": "C1-C2-C5-N6 -62°; C2-C5-N6-S7 129°; C5-N6-S7-O8 21°; N6-S7-C10-O11 -63°; S7-C10-O11-H26 -55°", "energy_above_the_lowest_ev": 0.031}
{"conformer": "3", "shape": "C1-C2-C5-N6 -58°; C2-C5-N6-S7 -134°; C5-N6-S7-O8 38°; N6-S7-C10-O11 66°; S7-C10-O11-H26 58°", "energy_above_the_lowest_ev": 0.034}
{"conformer": "4", "shape": "C1-C2-C5-N6 -60°; C2-C5-N6-S7 -151°; C5-N6-S7-O8 -15°; N6-S7-C10-O11 -68°; S7-C10-O11-H26 -58°", "energy_above_the_lowest_ev": 0.053}

**CC(C)(C)CS(=O)(=O)NCBr**

{"conformer": "1", "shape": "C1-C2-C5-S6 48°; C2-C5-S6-O7 170°; C5-S6-N9-C10 -78°; S6-N9-C10-Br11 87°", "energy_above_the_lowest_ev": 0.000}
{"conformer": "2", "shape": "C1-C2-C5-S6 -169°; C2-C5-S6-O7 -58°; C5-S6-N9-C10 81°; S6-N9-C10-Br11 -88°", "energy_above_the_lowest_ev": 0.018}
{"conformer": "3", "shape": "C1-C2-C5-S6 63°; C2-C5-S6-O7 69°; C5-S6-N9-C10 80°; S6-N9-C10-Br11 -88°", "energy_above_the_lowest_ev": 0.020}
{"conformer": "4", "shape": "C1-C2-C5-S6 -72°; C2-C5-S6-O7 -76°; C5-S6-N9-C10 80°; S6-N9-C10-Br11 -86°", "energy_above_the_lowest_ev": 0.020}

**CC(C)(C)CS(=O)(=O)NCC(=O)O**

{"conformer": "1", "shape": "C1-C2-C5-S6 -59°; C2-C5-S6-O7 -65°; C5-S6-N9-C10 69°; S6-N9-C10-C11 -99°; N9-C10-C11-O12 -5°", "energy_above_the_lowest_ev": 0.000}
{"conformer": "2", "shape": "C1-C2-C5-S6 51°; C2-C5-S6-O7 58°; C5-S6-N9-C10 -97°; S6-N9-C10-C11 -138°; N9-C10-C11-O12 5°", "energy_above_the_lowest_ev": 0.017}
{"conformer": "3", "shape": "C1-C2-C5-S6 170°; C2-C5-S6-O7 -77°; C5-S6-N9-C10 -111°; S6-N9-C10-C11 82°; N9-C10-C11-O12 -3°", "energy_above_the_lowest_ev": 0.019}
{"conformer": "4", "shape": "C1-C2-C5-S6 168°; C2-C5-S6-O7 58°; C5-S6-N9-C10 -101°; S6-N9-C10-C11 -97°; N9-C10-C11-O12 -10°", "energy_above_the_lowest_ev": 0.031}
{"conformer": "5", "shape": "C1-C2-C5-S6 170°; C2-C5-S6-O7 33°; C5-S6-N9-C10 -96°; S6-N9-C10-C11 -83°; N9-C10-C11-O12 -17°", "energy_above_the_lowest_ev": 0.054}